# Enthalpies of isomers, calculated (gas phase, 298.15 K)

## C15H22N2O2 (±0.3 kcal/mol)

isomer,enthalpy above the lowest of these (kcal/mol)
N#C[C@H]1CC[C@H]1C(=O)O[C@H]1CCC[C@@H]2CNCC[C@H]21,6.8
N#C[C@H]1CC[C@H]1C(=O)O[C@H]1CCC[C@H]2CNCC[C@H]21,1.9
N#C[C@H]1CC[C@H]1C(=O)O[C@@H]1CCC[C@H]2CNCC[C@@H]21,1.4
N#C[C@H]1CC[C@H]1C(=O)O[C@@H]1CCC[C@@H]2CNCC[C@H]21,0.0

## C12H21N3O2S (±0.3 kcal/mol)

isomer,enthalpy above the lowest of these (kcal/mol)
O=C(O[C@H]1CCN[C@H]2NCCC[C@@H]21)[C@@H]1CNSC1,7.2
O=C(O[C@H]1CCN[C@H]2NCCC[C@H]21)[C@@H]1CNSC1,4.7
O=C(O[C@H]1CCN[C@H]2NCCC[C@H]21)[C@H]1CNSC1,2.2
O=C(O[C@H]1CCN[C@H]2NCCC[C@@H]21)[C@H]1CNSC1,0.0

## C8H10N2S (±0.2 kcal/mol)

isomer,enthalpy above the lowest of these (kcal/mol)
c1nsc2c1[C@H]1CCN[C@@H]1C2,13.8
c1nsc2c1[C@H]1CCN[C@H]1C2,0.0

## C15H22N2O2Si (±0.9 kcal/mol)

isomer,enthalpy above the lowest of these (kcal/mol)
C=CC[Si](C)(C)c1cc(C)c(C#N)c(OCCCO)n1,10.6
Cc1cc(/C=N/O[Si](C)(C)C)ccc1NC(=O)C1CC1,0.0

## C6H6BrF3O (±0.2 kcal/mol)

isomer,enthalpy above the lowest of these (kcal/mol)
O=C(/C=C\CC(F)(F)F)CBr,0.5
O=C(/C=C/CC(F)(F)F)CBr,0.0

## C12H10OS (±0.6 kcal/mol)

isomer,enthalpy above the lowest of these (kcal/mol)
c1ccc(-c2ccc([C@H]3CO3)s2)cc1,33.0
c1csc(-c2ccc([C@H]3CO3)cc2)c1,31.6
c1cc(-c2cccs2)cc([C@H]2CO2)c1,31.4
C=Cc1ccc(Oc2ccccc2)s1,30.5
Sc1ccc(Oc2ccccc2)cc1,11.7
Sc1cccc(Oc2ccccc2)c1,11.0
O=Cc1ccc(Cc2ccccc2)s1,8.7
O=Cc1cscc1Cc1ccccc1,8.7
CC(=O)c1cscc1-c1ccccc1,4.4
CC(=O)c1cccc(-c2cccs2)c1,1.6
CC(=O)c1ccc(-c2cccs2)cc1,1.3
CC(=O)c1ccc(-c2ccccc2)s1,0.0

## C6H13BO3 (±0.2 kcal/mol)

isomer,enthalpy above the lowest of these (kcal/mol)
CO[C@H]1CC[C@H](B(O)O)C1,6.5
CO[C@H]1CC[C@@H](B(O)O)C1,0.0

## C10H7NO2 (±0.2 kcal/mol)

isomer,enthalpy above the lowest of these (kcal/mol)
C#Cc1cccc(/C=C\[N+](=O)[O-])c1,5.5
C#Cc1cccc(/C=C/[N+](=O)[O-])c1,0.0